Bond dissociation enthalpies of O=C1CC(C(F)F)N1 (calculated, gas phase, 298.15 K, ±1.9 kJ/mol)

bond	radicals formed	bond dissociation enthalpy (kJ/mol)
C-C	O=C1C[CH]N1 + F[CH]F	392
C-H	O=C1C[C](C(F)F)N1 + [H]	413
C-H	O=C1[CH]C(C(F)F)N1 + [H]	426
C-H	O=C1CC([C](F)F)N1 + [H]	428
N-H	O=C1CC(C(F)F)[N]1 + [H]	461
C-F	O=C1CC([CH]F)N1 + [F]	506